Computed electron affinities of radicals (isolated molecules, 298.15 K, ±2 kJ/mol):

| radical | anion | electron affinity (kJ/mol) |
| --- | --- | --- |
| CP(C)(=O)C[CH]C#N | CP(C)(=O)C[CH-]C#N | 188.5 |
| CP(C)(=O)C[CH]C(=O)O | CP(C)(=O)C[CH-]C(=O)O | 214.9 |
| CP(C)(=O)CCC[O] | CP(C)(=O)CCC[O-] | 239.8 |
| CP(C)(=O)CCC([O])=O | CP(C)(=O)CCC(=O)[O-] | 375.1 |